Conformers (computed, isolated molecules, atoms numbered as in the SMILES, hydrogens last, ±0.1 kcal/mol):

**NS(=O)(=O)[C@](O)([C@H]1CC[C@@H](NO)O1)n1cnnn1**

conformer	shape	energy above the lowest (kcal/mol)
1	H19-N1-S2-O3 58°; N1-S2-C5-O6 -166°; S2-C5-O6-H21 32°; S2-C5-C7-C8 -160°; C9-C10-N11-O12 170°; hydrogen bond N1-H···O13 2.22 Å; hydrogen bond O6-H···O4 2.21 Å; hydrogen bond N11-H···N18 2.19 Å	0.00
2	H19-N1-S2-O3 50°; N1-S2-C5-O6 48°; S2-C5-O6-H21 156°; S2-C5-C7-C8 -72°; C9-C10-N11-O12 170°; hydrogen bond N1-H···O12 2.02 Å; hydrogen bond O6-H···N18 2.25 Å; hydrogen bond N11-H···O4 2.14 Å	0.87
3	H19-N1-S2-O3 133°; N1-S2-C5-O6 -62°; S2-C5-O6-H21 -138°; S2-C5-C7-C8 66°; C9-C10-N11-O12 -68°	1.47
4	H19-N1-S2-O3 -23°; N1-S2-C5-O6 46°; S2-C5-O6-H21 -56°; S2-C5-C7-C8 -59°; C9-C10-N11-O12 63°; hydrogen bond N1-H···O12 1.94 Å	1.57
5	H19-N1-S2-O3 -11°; N1-S2-C5-O6 -52°; S2-C5-O6-H21 -93°; S2-C5-C7-C8 -37°; C9-C10-N11-O12 55°; hydrogen bond O6-H···O13 1.93 Å; hydrogen bond O12-H···O4 1.96 Å	2.86

**NS(=O)(=O)[C@](O)([C@@H]1CC[C@H](NO)O1)n1cnnn1**

conformer	shape	energy above the lowest (kcal/mol)
1	H19-N1-S2-O3 145°; N1-S2-C5-O6 161°; S2-C5-O6-H21 -79°; S2-C5-C7-C8 167°; C9-C10-N11-O12 171°; hydrogen bond O12-H···O4 1.86 Å	0.00
2	H19-N1-S2-O3 4°; N1-S2-C5-O6 -70°; S2-C5-O6-H21 -76°; S2-C5-C7-C8 171°; C9-C10-N11-O12 174°; hydrogen bond O12-H···O3 1.90 Å	0.22
3	H19-N1-S2-O3 2°; N1-S2-C5-O6 -70°; S2-C5-O6-H21 -83°; S2-C5-C7-C8 169°; C9-C10-N11-O12 172°; hydrogen bond O12-H···O4 1.89 Å	0.32
4	H19-N1-S2-O3 -118°; N1-S2-C5-O6 159°; S2-C5-O6-H21 -69°; S2-C5-C7-C8 163°; C9-C10-N11-O12 -50°; hydrogen bond O6-H···O12 1.78 Å; hydrogen bond O12-H···O3 1.98 Å	4.19
5	H19-N1-S2-O3 115°; N1-S2-C5-O6 68°; S2-C5-O6-H21 69°; S2-C5-C7-C8 75°; C9-C10-N11-O12 176°; hydrogen bond O12-H···O3 1.93 Å	5.10

**NS(=O)(=O)[C@](O)([C@@H]1CC[C@@H](NO)O1)n1cnnn1**

conformer	shape	energy above the lowest (kcal/mol)
1	H19-N1-S2-O3 105°; N1-S2-C5-O6 45°; S2-C5-O6-H21 -48°; S2-C5-C7-C8 177°; C9-C10-N11-O12 59°	0.00
2	H19-N1-S2-O3 168°; N1-S2-C5-O6 55°; S2-C5-O6-H21 85°; S2-C5-C7-C8 178°; C9-C10-N11-O12 41°; hydrogen bond N1-H···O13 2.15 Å; hydrogen bond O6-H···N18 2.12 Å	0.01
3	H19-N1-S2-O3 -153°; N1-S2-C5-O6 -54°; S2-C5-O6-H21 -157°; S2-C5-C7-C8 -81°; C9-C10-N11-O12 58°; hydrogen bond O6-H···O13 2.03 Å	0.26
4	H19-N1-S2-O3 136°; N1-S2-C5-O6 -69°; S2-C5-O6-H21 -75°; S2-C5-C7-C8 -174°; C9-C10-N11-O12 -169°; hydrogen bond O6-H···O13 2.14 Å	0.98
5	H19-N1-S2-O3 -2°; N1-S2-C5-O6 -44°; S2-C5-O6-H21 77°; S2-C5-C7-C8 70°; C9-C10-N11-O12 170°; hydrogen bond O6-H···N18 2.16 Å	1.39

**Fc1ccc(CCCCl)cc1**

conformer	shape	energy above the lowest (kcal/mol)
1	C4-C5-C6-C7 -100°; C5-C6-C7-C8 59°; C6-C7-C8-Cl9 62°	0.00
2	C4-C5-C6-C7 -92°; C5-C6-C7-C8 177°; C6-C7-C8-Cl9 65°	0.97
3	C4-C5-C6-C7 -70°; C5-C6-C7-C8 -62°; C6-C7-C8-Cl9 -179°	1.22
4	C4-C5-C6-C7 -89°; C5-C6-C7-C8 -180°; C6-C7-C8-Cl9 180°	1.43
5	C4-C5-C6-C7 -67°; C5-C6-C7-C8 -73°; C6-C7-C8-Cl9 75°	3.38

**CCN(C=O)CC(C)=O**

conformer	shape	energy above the lowest (kcal/mol)
1	C1-C2-N3-C4 121°; C2-N3-C4-O5 171°; C2-N3-C6-C7 -82°; N3-C6-C7-C8 -168°	0.00
2	C1-C2-N3-C4 -117°; C2-N3-C4-O5 -179°; C2-N3-C6-C7 -89°; N3-C6-C7-C8 -43°	0.08
3	C1-C2-N3-C4 -107°; C2-N3-C4-O5 176°; C2-N3-C6-C7 -107°; N3-C6-C7-C8 -151°	0.22
4	C1-C2-N3-C4 -107°; C2-N3-C4-O5 -178°; C2-N3-C6-C7 78°; N3-C6-C7-C8 38°	0.33
5	C1-C2-N3-C4 -98°; C2-N3-C4-O5 3°; C2-N3-C6-C7 -80°; N3-C6-C7-C8 -47°	1.78

**C#Cc1c(Oc2nnc[nH]2)nc(C=C)c2nc(P(C)C)sc12**

conformer	shape	energy above the lowest (kcal/mol)
1	C3-C4-O5-C6 -179°; C4-O5-C6-N7 -170°; N11-C12-C13-C14 11°; N16-C17-P18-C19 32°; hydrogen bond N10-H···N11 2.07 Å	0.00
2	C3-C4-O5-C6 -171°; C4-O5-C6-N7 93°; N11-C12-C13-C14 -5°; N16-C17-P18-C19 -148°	0.78
3	C3-C4-O5-C6 171°; C4-O5-C6-N7 179°; N11-C12-C13-C14 -12°; N16-C17-P18-C19 -46°; hydrogen bond N10-H···N11 2.06 Å	0.85
4	C3-C4-O5-C6 -179°; C4-O5-C6-N7 -179°; N11-C12-C13-C14 -179°; N16-C17-P18-C19 52°; hydrogen bond N10-H···N11 2.06 Å	1.54
5	C3-C4-O5-C6 -73°; C4-O5-C6-N7 -11°; N11-C12-C13-C14 -1°; N16-C17-P18-C19 -135°	1.74